**Calculated geometry of OCC[C@H](F)c1ccccc1, C9H11FO (isolated molecules, Å, at the energy minimum)**

Rotational constants (GHz): 2.581, 0.588, 0.517

22
OCC[C@H](F)c1ccccc1 C9H11FO
C -1.904 1.695 -1.787
C 1.422 -0.946 -0.136
H -1.818 2.761 -2.009
H 0.161 1.414 -1.316
H 3.451 -1.572 0.158
H 1.121 -1.021 3.706
H -2.880 1.512 -1.333
C -0.936 -0.163 -0.392
C 2.519 -1.306 0.636
C 1.210 -0.997 2.629
H -1.024 -0.808 -1.266
H 1.502 -0.936 -1.216
C -0.807 1.283 -0.831
H -0.828 -0.380 2.325
H 3.266 -1.613 2.627
O -1.746 0.922 -2.971
H -0.825 1.918 0.056
F -2.131 -0.289 0.317
C 0.214 -0.603 0.469
C 0.112 -0.631 1.856
C 2.415 -1.331 2.024
H -2.492 1.091 -3.548